Calculated positions (Å) and forces (eV/Å, ±0.009), one bond to hydrogen stretched or pressed. Atoms in the order of the SMILES, hydrogens last

molecule                      bond     relaxed length (Å)  length (Å)  force on H, away from its neighbour (eV/Å)  energy above the relaxed shape (eV)
CP(C)/C=N/C(=O)CCC(=O)O       C3–H16   1.089               1.197       -2.645                                      0.158
F/C=C\c1cccc(-c2ccc(F)cc2)c1  C15–H25  1.081               0.995       3.899                                       0.155
SCSCc1ccncc1                  S1–H11   1.338               1.231       3.742                                       0.182
C=C(C)C/C(=N/O)c1ccc(C#N)cc1  C3–H19   1.092               1.201       -2.619                                      0.160
CC(=O)CCC(=O)C(=O)COc1ccccc1  C5–H23   1.087               1.195       -2.679                                      0.160
C[Si](C)(C)[C@H](N)CC1CCC1    C3–H16   1.091               0.960       6.354                                       0.366

# CP(C)/C=N/C(=O)CCC(=O)O

C1: at (3.406, -0.454, 0.932); force (-0.001, -0.034, 0.024)
P2: at (2.511, -1.357, -0.381); force (-0.043, -0.034, -0.049)
C3: at (2.313, -3.016, 0.389); force (-1.550, -1.254, -1.298)
C4: at (0.827, -0.753, -0.074); force (-0.012, 0.034, 0.019)
N5: at (0.589, 0.374, 0.475); force (0.030, -0.022, -0.009)
C6: at (-0.759, 0.734, 0.645); force (0.000, 0.017, -0.033)
O7: at (-1.528, 0.093, 1.322); force (-0.024, -0.013, 0.022)
C8: at (-1.133, 2.042, -0.014); force (0.012, -0.018, 0.010)
C9: at (-2.608, 2.072, -0.353); force (-0.016, 0.003, 0.022)
C10: at (-2.945, 1.011, -1.362); force (0.001, -0.037, -0.036)
O11: at (-2.159, 0.234, -1.845); force (-0.019, 0.026, 0.020)
O12: at (-4.251, 1.018, -1.686); force (0.019, 0.008, 0.011)
H13: at (2.911, -0.552, 1.897); force (-0.002, 0.002, 0.003)
H14: at (3.459, 0.600, 0.670); force (-0.007, 0.010, -0.007)
H15: at (4.420, -0.846, 0.998); force (0.008, 0.002, -0.006)
H16: at (1.533, -3.661, -0.250); force (1.729, 1.415, 1.416)
H17: at (1.968, -2.952, 1.420); force (-0.069, -0.053, -0.034)
H18: at (3.273, -3.530, 0.362); force (-0.062, -0.060, -0.053)
H19: at (0.004, -1.376, -0.441); force (0.002, -0.005, -0.006)
H20: at (-0.515, 2.184, -0.899); force (0.000, -0.001, 0.001)
H21: at (-0.886, 2.841, 0.687); force (0.001, 0.011, 0.001)
H22: at (-2.908, 3.037, -0.759); force (-0.005, 0.006, -0.006)
H23: at (-3.218, 1.890, 0.532); force (0.013, 0.003, -0.013)
H24: at (-4.378, 0.306, -2.325); force (-0.002, -0.005, -0.002)

# F/C=C\c1cccc(-c2ccc(F)cc2)c1

F1: at (-3.230, -0.082, 1.949); force (0.000, -0.004, 0.002)
C2: at (-3.965, 0.573, 1.036); force (-0.007, 0.002, -0.019)
C3: at (-3.459, 1.078, -0.087); force (-0.043, -0.005, 0.033)
C4: at (-2.080, 1.056, -0.577); force (0.047, -0.005, 0.001)
C5: at (-1.768, 1.833, -1.697); force (0.007, -0.002, -0.010)
C6: at (-0.477, 1.852, -2.207); force (0.014, -0.022, 0.017)
C7: at (0.521, 1.093, -1.611); force (-0.010, 0.047, -0.044)
C8: at (0.233, 0.301, -0.497); force (0.030, -0.035, 0.025)
C9: at (1.286, -0.520, 0.141); force (0.059, -0.040, 0.005)
C10: at (2.265, -1.156, -0.626); force (-0.019, 0.025, -0.066)
C11: at (3.252, -1.933, -0.034); force (0.021, -0.015, 0.005)
C12: at (3.248, -2.069, 1.342); force (0.012, -0.007, 0.040)
F13: at (4.197, -2.821, 1.923); force (-0.003, 0.004, -0.013)
C14: at (2.299, -1.457, 2.139); force (0.029, -0.021, -0.083)
C15: at (1.320, -0.682, 1.529); force (2.555, -1.738, -2.147)
C16: at (-1.066, 0.290, 0.009); force (-0.043, 0.008, 0.007)
H17: at (-5.003, 0.642, 1.322); force (0.006, 0.006, -0.003)
H18: at (-4.185, 1.588, -0.707); force (0.015, -0.001, 0.001)
H19: at (-2.543, 2.426, -2.165); force (0.003, -0.002, 0.002)
H20: at (-0.246, 2.465, -3.066); force (-0.001, 0.006, -0.005)
H21: at (1.531, 1.130, -1.998); force (-0.013, -0.003, 0.008)
H22: at (2.244, -1.061, -1.704); force (0.002, -0.009, 0.020)
H23: at (4.007, -2.436, -0.620); force (-0.010, 0.006, 0.001)
H24: at (2.335, -1.584, 3.211); force (0.000, 0.007, 0.012)
H25: at (0.641, -0.223, 2.093); force (-2.658, 1.798, 2.215)
H26: at (-1.297, -0.342, 0.853); force (0.004, 0.001, -0.004)

# SCSCc1ccncc1

S1: at (0.656, -2.445, -1.953); force (-1.665, 3.068, -1.268)
C2: at (1.714, -1.269, -1.070); force (-0.021, 0.047, -0.028)
S3: at (1.777, -1.452, 0.718); force (-0.008, -0.014, 0.009)
C4: at (0.035, -1.163, 1.124); force (0.000, 0.004, 0.029)
C5: at (-0.448, 0.187, 0.688); force (-0.007, -0.015, -0.003)
C6: at (-1.341, 0.321, -0.369); force (0.004, -0.008, 0.008)
C7: at (-1.749, 1.595, -0.754); force (0.013, 0.005, 0.008)
N8: at (-1.332, 2.716, -0.165); force (-0.004, 0.008, -0.008)
C9: at (-0.472, 2.578, 0.851); force (-0.007, -0.005, 0.002)
C10: at (-0.004, 1.354, 1.305); force (0.012, 0.010, -0.006)
H11: at (1.209, -3.460, -1.529); force (1.677, -3.093, 1.274)
H12: at (1.338, -0.282, -1.337); force (0.019, -0.011, 0.014)
H13: at (2.742, -1.351, -1.414); force (-0.005, -0.003, -0.002)
H14: at (-0.566, -1.953, 0.676); force (0.002, 0.005, 0.000)
H15: at (-0.010, -1.264, 2.209); force (0.001, 0.001, -0.022)
H16: at (-1.716, -0.552, -0.887); force (0.000, -0.001, -0.002)
H17: at (-2.442, 1.718, -1.576); force (-0.008, 0.003, -0.005)
H18: at (-0.145, 3.496, 1.322); force (0.002, 0.000, 0.001)
H19: at (0.705, 1.311, 2.121); force (-0.003, -0.001, 0.001)

# C=C(C)C/C(=N/O)c1ccc(C#N)cc1

C1: at (0.564, 2.433, -1.605); force (-0.045, -0.003, 0.041)
C2: at (-0.096, 2.276, -0.456); force (-0.041, 0.075, 0.032)
C3: at (-1.582, 2.436, -0.351); force (-0.496, 1.584, 1.597)
C4: at (0.621, 1.920, 0.820); force (0.027, 0.011, 0.023)
C5: at (0.128, 0.623, 1.407); force (0.022, -0.009, -0.029)
N6: at (-0.368, 0.702, 2.586); force (-0.021, -0.008, 0.023)
O7: at (-0.793, -0.539, 3.080); force (0.019, 0.007, -0.015)
C8: at (0.234, -0.611, 0.592); force (0.012, -0.025, -0.012)
C9: at (-0.864, -1.455, 0.409); force (0.000, -0.006, -0.007)
C10: at (-0.761, -2.579, -0.396); force (0.012, 0.039, 0.025)
C11: at (0.453, -2.877, -1.017); force (0.007, -0.008, -0.007)
C12: at (0.566, -4.046, -1.841); force (-0.004, 0.022, 0.009)
N13: at (0.656, -4.989, -2.507); force (0.004, -0.023, -0.017)
C14: at (1.557, -2.042, -0.841); force (-0.012, -0.002, 0.009)
C15: at (1.438, -0.911, -0.048); force (-0.029, 0.009, 0.006)
H16: at (0.049, 2.696, -2.518); force (-0.005, 0.011, -0.004)
H17: at (1.637, 2.304, -1.656); force (0.017, -0.012, -0.006)
H18: at (-2.052, 1.498, -0.050); force (-0.033, 0.061, 0.089)
H19: at (-1.864, 3.250, 0.486); force (0.608, -1.780, -1.822)
H20: at (-2.014, 2.746, -1.301); force (-0.016, 0.069, 0.063)
H21: at (1.694, 1.854, 0.629); force (-0.013, -0.005, -0.001)
H22: at (0.462, 2.693, 1.573); force (-0.005, 0.002, -0.008)
H23: at (-1.069, -0.310, 3.970); force (-0.013, 0.002, 0.018)
H24: at (-1.797, -1.229, 0.901); force (0.003, -0.003, -0.001)
H25: at (-1.610, -3.228, -0.542); force (-0.013, -0.014, -0.004)
H26: at (2.492, -2.279, -1.326); force (0.003, -0.002, -0.002)
H27: at (2.292, -0.262, 0.078); force (0.013, 0.005, 0.002)

# CC(=O)CCC(=O)C(=O)COc1ccccc1

C1: at (0.305, 4.126, -0.283); force (0.002, -0.001, 0.019)
C2: at (0.509, 2.725, -0.783); force (0.004, -0.004, 0.001)
O3: at (0.086, 1.757, -0.182); force (-0.004, 0.019, -0.009)
C4: at (1.249, 2.557, -2.091); force (0.022, -0.030, 0.064)
C5: at (1.567, 1.094, -2.358); force (1.492, -0.830, 1.661)
C6: at (0.284, 0.301, -2.377); force (0.083, -0.101, 0.131)
O7: at (-0.660, 0.592, -3.077); force (-0.011, 0.045, -0.039)
C8: at (0.199, -0.936, -1.481); force (0.047, 0.012, 0.001)
O9: at (1.197, -1.515, -1.131); force (-0.047, -0.016, 0.004)
C10: at (-1.208, -1.366, -1.125); force (0.014, -0.004, 0.009)
O11: at (-1.243, -2.515, -0.327); force (0.002, -0.002, 0.014)
C12: at (-0.930, -2.382, 0.998); force (-0.002, -0.016, -0.022)
C13: at (-1.022, -3.555, 1.747); force (-0.013, -0.009, -0.016)
C14: at (-0.745, -3.531, 3.103); force (0.007, -0.013, -0.007)
C15: at (-0.375, -2.341, 3.726); force (0.000, 0.006, 0.034)
C16: at (-0.285, -1.181, 2.972); force (0.012, -0.010, 0.023)
C17: at (-0.557, -1.188, 1.605); force (-0.013, 0.002, -0.027)
H18: at (-0.297, 4.117, 0.620); force (0.005, 0.001, -0.011)
H19: at (1.272, 4.588, -0.080); force (-0.006, -0.009, -0.002)
H20: at (-0.182, 4.725, -1.052); force (0.000, 0.004, -0.003)
H21: at (0.605, 2.957, -2.879); force (0.001, -0.018, -0.009)
H22: at (2.150, 3.171, -2.082); force (0.006, 0.000, 0.000)
H23: at (2.302, 0.648, -1.528); force (-1.653, 0.971, -1.872)
H24: at (2.042, 0.988, -3.334); force (0.061, -0.032, 0.062)
H25: at (-1.727, -0.519, -0.667); force (-0.005, -0.001, 0.002)
H26: at (-1.733, -1.604, -2.049); force (-0.011, -0.003, -0.012)
H27: at (-1.311, -4.468, 1.245); force (0.007, 0.017, 0.009)
H28: at (-0.817, -4.445, 3.676); force (-0.001, 0.005, 0.003)
H29: at (-0.158, -2.323, 4.785); force (-0.001, 0.000, -0.008)
H30: at (0.008, -0.251, 3.440); force (0.002, 0.008, 0.005)
H31: at (-0.459, -0.270, 1.046); force (0.002, 0.007, -0.006)

# C[Si](C)(C)[C@H](N)CC1CCC1

C1: at (-1.701, -2.288, 1.211); force (0.003, -0.025, -0.023)
Si2: at (0.091, -1.768, 1.159); force (-0.084, -0.044, 0.052)
C3: at (0.869, -2.020, 2.844); force (-5.686, -2.065, -0.108)
C4: at (1.027, -2.766, -0.115); force (-0.010, 0.014, -0.001)
C5: at (0.212, 0.062, 0.707); force (0.005, 0.000, -0.005)
N6: at (-0.303, 0.869, 1.827); force (0.012, 0.017, 0.009)
C7: at (-0.584, 0.380, -0.559); force (0.011, 0.008, 0.003)
C8: at (-0.403, 1.803, -1.048); force (0.007, -0.036, 0.008)
C9: at (1.001, 2.253, -1.520); force (-0.008, -0.025, -0.007)
C10: at (0.312, 3.072, -2.632); force (-0.015, 0.018, 0.001)
C11: at (-0.937, 2.183, -2.447); force (0.001, 0.037, 0.006)
H12: at (-2.157, -2.245, 0.222); force (-0.010, 0.001, -0.004)
H13: at (-2.265, -1.629, 1.872); force (-0.004, 0.002, 0.005)
H14: at (-1.803, -3.311, 1.580); force (0.008, 0.019, 0.000)
H15: at (0.893, -3.080, 3.104); force (-0.112, -0.013, -0.018)
H16: at (1.772, -1.696, 2.866); force (5.978, 2.150, 0.121)
H17: at (0.305, -1.507, 3.623); force (-0.105, -0.043, -0.014)
H18: at (2.071, -2.453, -0.171); force (0.010, -0.002, -0.009)
H19: at (0.591, -2.655, -1.109); force (0.008, 0.000, 0.003)
H20: at (1.012, -3.828, 0.135); force (-0.003, -0.009, 0.003)
H21: at (1.271, 0.282, 0.489); force (0.007, 0.005, 0.002)
H22: at (-0.193, 1.858, 1.635); force (0.000, -0.007, 0.002)
H23: at (0.226, 0.686, 2.670); force (-0.012, 0.000, -0.012)
H24: at (-1.644, 0.188, -0.372); force (-0.004, -0.002, -0.004)
H25: at (-0.266, -0.296, -1.361); force (-0.002, 0.001, -0.004)
H26: at (-0.790, 2.515, -0.316); force (-0.009, 0.016, 0.008)
H27: at (1.548, 1.406, -1.937); force (0.002, 0.002, 0.004)
H28: at (1.643, 2.777, -0.815); force (0.008, 0.006, 0.007)
H29: at (0.120, 4.094, -2.307); force (0.001, -0.007, -0.005)
H30: at (0.781, 3.095, -3.613); force (0.007, 0.001, -0.005)
H31: at (-0.908, 1.321, -3.113); force (0.002, -0.019, -0.012)
H32: at (-1.917, 2.652, -2.512); force (-0.004, -0.003, -0.004)